## Conformers (computed, isolated molecules, atoms numbered as in the SMILES, hydrogens last, ±0.4 kJ/mol)

### C=COS(C)(=O)=O

conformer	shape	relative energy (kJ/mol)
1	C1-C2-O3-S4 -153°; C2-O3-S4-C5 -159°	0.0
2	C1-C2-O3-S4 12°; C2-O3-S4-C5 70°	3.9
3	C1-C2-O3-S4 0°; C2-O3-S4-C5 180°	4.5

### CC(C)c1cnc(OC=O)c(SCNS(=O)(=O)c2ccccc2)n1

conformer	shape	relative energy (kJ/mol)
1	C1-C2-C4-C5 -121°; N6-C7-O8-C9 31°; C7-O8-C9-O10 -178°; C7-C11-S12-C13 168°; C11-S12-C13-N14 -54°; hydrogen bond N14-H···N24 2.26 Å	0.0
2	C1-C2-C4-C5 -108°; N6-C7-O8-C9 -26°; C7-O8-C9-O10 170°; C7-C11-S12-C13 169°; C11-S12-C13-N14 -54°; hydrogen bond N14-H···N24 2.25 Å	3.0
3	C1-C2-C4-C5 -109°; N6-C7-O8-C9 84°; C7-O8-C9-O10 2°; C7-C11-S12-C13 171°; C11-S12-C13-N14 74°; hydrogen bond N14-H···N24 2.30 Å	13.4
4	C1-C2-C4-C5 111°; N6-C7-O8-C9 -88°; C7-O8-C9-O10 -2°; C7-C11-S12-C13 -169°; C11-S12-C13-N14 -71°; hydrogen bond N14-H···N24 2.23 Å	21.6
5	C1-C2-C4-C5 20°; N6-C7-O8-C9 111°; C7-O8-C9-O10 -3°; C7-C11-S12-C13 108°; C11-S12-C13-N14 58°; hydrogen bond N14-H···N24 2.13 Å	26.5

### C#C[C@@H]1S[C@@]1(N)C#C[C@@]1(NNC(F)(F)F)CC[C@H](Cl)N1

conformer	shape	relative energy (kJ/mol)
1	S4-C5-N6-H23 81°; C8-C9-N10-N11 -64°; C9-N10-N11-C12 -169°; N10-N11-C12-F13 63°	0.0
2	S4-C5-N6-H23 -43°; C8-C9-N10-N11 45°; C9-N10-N11-C12 60°; N10-N11-C12-F13 55°	3.2
3	S4-C5-N6-H23 -41°; C8-C9-N10-N11 -179°; C9-N10-N11-C12 -154°; N10-N11-C12-F13 -55°	3.4
4	S4-C5-N6-H23 -164°; C8-C9-N10-N11 -163°; C9-N10-N11-C12 -117°; N10-N11-C12-F13 175°	4.0
5	S4-C5-N6-H23 -43°; C8-C9-N10-N11 -158°; C9-N10-N11-C12 -111°; N10-N11-C12-F13 175°; hydrogen bond N11-H···N20 2.20 Å	4.9

### C#C[C@@H]1S[C@]1(N)C#C[C@@]1(NNC(F)(F)F)CC[C@@H](Cl)N1

conformer	shape	relative energy (kJ/mol)
1	S4-C5-N6-H23 -90°; C8-C9-N10-N11 52°; C9-N10-N11-C12 155°; N10-N11-C12-F13 -65°	0.0
2	S4-C5-N6-H23 167°; C8-C9-N10-N11 52°; C9-N10-N11-C12 155°; N10-N11-C12-F13 175°	6.6
3	S4-C5-N6-H23 29°; C8-C9-N10-N11 -61°; C9-N10-N11-C12 -171°; N10-N11-C12-F13 -58°	21.4
4	S4-C5-N6-H23 -74°; C8-C9-N10-N11 -61°; C9-N10-N11-C12 -176°; N10-N11-C12-F13 -57°	26.3
5	S4-C5-N6-H23 -78°; C8-C9-N10-N11 178°; C9-N10-N11-C12 92°; N10-N11-C12-F13 -98°	26.4